Computed forces (±0.009 eV/Å), one bond to hydrogen stretched or pressed. Atoms in the order of the SMILES, hydrogens last

molecule	bond	relaxed length (Å)	length (Å)	force on H, away from its neighbour (eV/Å)	energy above the relaxed shape (eV)
COC[C@@H]1CC[C@@H]([C@H]2CO2)C1=O	C8–H24	1.08	0.96	6.53	0.37
CC(=O)O[C@H]1CC[C@@H](O)CC1	C1–H14	1.09	1.20	-2.76	0.16
CC[C@@H]1C=C(N(C)C)C1	C2–H14	1.10	1.01	3.62	0.14